Geometry and vibrations of CC(C)C(=O)C(=O)Br, C5H7BrO2, calculated (isolated molecules, Å, at the energy minimum)

15
CC(C)C(=O)C(=O)Br C5H7BrO2
H -0.0441 1.3142 -0.5778
O -1.0277 -0.0642 -2.4741
H 2.1243 1.0238 0.6637
C 0.0991 0.4814 0.1136
H -1.5786 1.0432 1.3449
O 1.3701 -1.4958 -0.4371
H -1.1513 -0.6647 1.4625
H -2.0196 -0.0579 0.0426
H 1.3158 -0.0245 1.8219
C 1.1693 0.8111 1.1398
C -1.2500 0.1757 0.7758
Br -0.0588 -2.6137 -2.8619
C -0.3189 -0.8977 -2.0187
H 0.8676 1.6825 1.7183
C 0.5028 -0.7133 -0.7134

Vibrational wavenumbers, cm⁻¹: 23, 66, 147, 188, 209, 229, 268, 306, 365, 386, 434, 543, 680, 754, 792, 916, 941, 983, 1107, 1122, 1153, 1212, 1324, 1381, 1409, 1427, 1494, 1497, 1512, 1519, 1780, 1819, 3044, 3050, 3062, 3124, 3131, 3133, 3134
Zero-point energy: 3.079 eV
Entropy at 298.15 K (vibrations below 60 cm^-1 counted as 60): 405.4 J/(mol K)
Rotational constants (GHz): 3.088, 0.717, 0.637